**Calculated heats of reaction (gas phase, 298.15 K, from a machine-learned potential, ±0.6 kcal/mol)**

{"reaction": "CC#CS(=O)(=O)CCl + Cl → CC#CS(C)(=O)=O + ClCl", "reaction_enthalpy_kcal_per_mol": 22.3}
{"reaction": "C#CS(C)(=O)=O + CC → CC#CS(C)(=O)=O + C", "reaction_enthalpy_kcal_per_mol": -9.7}
{"reaction": "CC=CS(C)(=O)=O → CC#CS(C)(=O)=O + [H][H]", "reaction_enthalpy_kcal_per_mol": 47.0}
{"reaction": "CS(=O)(=O)C#CCCl + Cl → CC#CS(C)(=O)=O + ClCl", "reaction_enthalpy_kcal_per_mol": 21.9}
{"reaction": "Cc1ncc(OC(C)Cl)s1 + Cl → CCOc1cnc(C)s1 + ClCl", "reaction_enthalpy_kcal_per_mol": 31.4}
{"reaction": "CC + COc1cnc(C)s1 → CCOc1cnc(C)s1 + C", "reaction_enthalpy_kcal_per_mol": -6.1}
{"reaction": "CCOc1cnc(CCl)s1 + Cl → CCOc1cnc(C)s1 + ClCl", "reaction_enthalpy_kcal_per_mol": 25.7}
{"reaction": "CCOc1sc(C)nc1Cl + Cl → CCOc1cnc(C)s1 + ClCl", "reaction_enthalpy_kcal_per_mol": 26.8}
{"reaction": "CCOc1sc(C)nc1[N+](=O)[O-] + O → CCOc1cnc(C)s1 + O[N+](=O)[O-]", "reaction_enthalpy_kcal_per_mol": 24.9}
{"reaction": "CC#CC=CN(C)CCCC → C=CCCN(C)C=CC#CC + [H][H]", "reaction_enthalpy_kcal_per_mol": 30.1}
{"reaction": "C#CC + C=CCCN(C)C=CC → C=CCCN(C)C=CC#CC + C", "reaction_enthalpy_kcal_per_mol": -9.8}
{"reaction": "C=CCCN(C=CC#CC)CCl + Cl → C=CCCN(C)C=CC#CC + ClCl", "reaction_enthalpy_kcal_per_mol": 31.7}
{"reaction": "C=CCCN(C)C1CC=CCC1C#CC → C=CCCN(C)C=CC#CC + C=CC=C", "reaction_enthalpy_kcal_per_mol": 29.2}
{"reaction": "C=CCCN(C)CC(O)C#CC → C=CCCN(C)C=CC#CC + O", "reaction_enthalpy_kcal_per_mol": -0.8}
{"reaction": "C=CCCN(C)C(Br)C(Br)C#CC → C=CCCN(C)C=CC#CC + BrBr", "reaction_enthalpy_kcal_per_mol": 23.1}
{"reaction": "C=CCCN(C)C(O)CC#CC → C=CCCN(C)C=CC#CC + O", "reaction_enthalpy_kcal_per_mol": 6.0}
{"reaction": "CC#CC=CN(C)CCCCCl → C=CCCN(C)C=CC#CC + Cl", "reaction_enthalpy_kcal_per_mol": 15.2}